# Reaction enthalpies from bond strengths, computed (isolated molecules, 298.15 K, bond dissociation enthalpies in kcal/mol, machine-learned potential, ±0.5 kcal/mol)

Nc1cnn(C=NO)n1 + N (ammonia) -> NN (hydrazine) + ON=Cn1nccn1; broken N-C in Nc1cnn(C=NO)n1 112.7, N-H in N (ammonia) 107.2; formed N-N in NN (hydrazine) 65.4, C-H in ON=Cn1nccn1 120.6; ΔH 219.9 - 186.0 = 33.9 kcal/mol